Electron affinities of radicals (calculated, gas phase, 298.15 K, ±0.7 kcal/mol)

radical: anion | electron affinity (kcal/mol)
[O]C(=O)C1Cc2nnccc2NC1NCC1CCCCCO1: O=C([O-])C1Cc2nnccc2NC1NCC1CCCCCO1 | 93.4
O=C(O)[C]1Cc2nnccc2NC1NCC1CCCCCO1: O=C(O)[C-]1Cc2nnccc2NC1NCC1CCCCCO1 | 56.1
O=C(O)C1Cc2nnccc2[N]C1NCC1CCCCCO1: O=C(O)C1Cc2nnccc2[N-]C1NCC1CCCCCO1 | 67.6
O=C(O)C1Cc2nnccc2NC1[N]CC1CCCCCO1: O=C(O)C1Cc2nnccc2NC1[N-]CC1CCCCCO1 | 49.7
CSc1cccc([N]C(=O)CC=O)c1: CSc1cccc([N-]C(=O)CC=O)c1 | 73.2
CSc1cccc(NC(=O)[CH]C=O)c1: CSc1cccc(NC(=O)[CH-]C=O)c1 | 75.7